# Bond dissociation enthalpies (computed, isolated molecules, 298.15 K, machine-learned potential, ±1.9 kJ/mol)

## CS(=O)(=O)CSCBr

| bond | radicals formed | bond dissociation enthalpy (kJ/mol) |
| --- | --- | --- |
| C-S | methyl radical, [CH3] + O=[S](=O)CSCBr | 304.0 |
| C-S | C[S](=O)=O + [CH2]SCBr | 274.3 |
| C-S | [CH2]S(C)(=O)=O + [S]CBr | 327.8 |
| C-S | CS(=O)(=O)C[S] + [CH2]Br | 315.1 |
| C-Br | [CH2]SCS(C)(=O)=O + bromine atom, [Br] | 268.5 |
| C-H | [CH2]S(=O)(=O)CSCBr + hydrogen atom, [H] | 438.3 |
| C-H | CS(=O)(=O)[CH]SCBr + hydrogen atom, [H] | 396.3 |
| C-H | CS(=O)(=O)CS[CH]Br + hydrogen atom, [H] | 403.0 |

## O=Cc1cc(CO)on1

| bond | radicals formed | bond dissociation enthalpy (kJ/mol) |
| --- | --- | --- |
| C-C | formyl radical, [CH]=O + OCc1c[c]no1 | 422.0 |
| C-C | O=Cc1c[c]on1 + [CH2]O | 448.6 |
| C-O | [CH2]c1cc(C=O)no1 + hydroxyl radical, [OH] | 333.8 |
| C-H | O=[C]c1cc(CO)on1 + hydrogen atom, [H] | 389.0 |
| C-H | O=Cc1[c]c(CO)on1 + hydrogen atom, [H] | 514.7 |
| C-H | O=Cc1cc([CH]O)on1 + hydrogen atom, [H] | 350.3 |
| O-H | [O]Cc1cc(C=O)no1 + hydrogen atom, [H] | 444.1 |

## COCCCS

| bond | radicals formed | bond dissociation enthalpy (kJ/mol) |
| --- | --- | --- |
| C-O | methyl radical, [CH3] + [O]CCCS | 350.8 |
| C-O | methoxy radical, C[O] + [CH2]CCS | 361.6 |
| C-C | [CH2]OC + [CH2]CS | 361.2 |
| C-C | [CH2]COC + [CH2]S | 354.2 |
| C-S | [CH2]CCOC + sulfanyl radical, [SH] | 315.7 |
| C-H | [CH2]OCCCS + hydrogen atom, [H] | 402.8 |
| C-H | CO[CH]CCS + hydrogen atom, [H] | 398.3 |
| C-H | COC[CH]CS + hydrogen atom, [H] | 413.8 |
| C-H | COCC[CH]S + hydrogen atom, [H] | 395.7 |
| S-H | COCCC[S] + hydrogen atom, [H] | 363.1 |

## Nc1cc(C=O)n[nH]1

| bond | radicals formed | bond dissociation enthalpy (kJ/mol) |
| --- | --- | --- |
| C-N | amino radical, [NH2] + O=Cc1c[c][nH]n1 | 458.6 |
| C-C | Nc1c[c]n[nH]1 + formyl radical, [CH]=O | 434.8 |
| N-H | [NH]c1cc(C=O)n[nH]1 + hydrogen atom, [H] | 359.8 |
| C-H | Nc1[c]c(C=O)n[nH]1 + hydrogen atom, [H] | 511.2 |
| C-H | Nc1cc([C]=O)n[nH]1 + hydrogen atom, [H] | 385.8 |
| N-H | NC1=CC(C=O)=N[N]1 + hydrogen atom, [H] | 383.4 |

## N#CC(C=O)CCF

| bond | radicals formed | bond dissociation enthalpy (kJ/mol) |
| --- | --- | --- |
| C-C | [C]#N + O=C[CH]CCF | 450.2 |
| C-C | N#C[CH]CCF + formyl radical, [CH]=O | 305.8 |
| C-C | N#C[CH]C=O + [CH2]CF | 328.4 |
| C-C | [CH2]C(C#N)C=O + [CH2]F | 391.9 |
| C-F | [CH2]CC(C#N)C=O + fluorine atom, [F] | 474.7 |
| C-H | N#C[C](C=O)CCF + hydrogen atom, [H] | 356.9 |
| C-H | N#CC([C]=O)CCF + hydrogen atom, [H] | 382.1 |
| C-H | N#CC([CH]CF)C=O + hydrogen atom, [H] | 426.3 |
| C-H | N#CC(C=O)C[CH]F + hydrogen atom, [H] | 420.1 |

## NC(=O)C(Cl)Cl

| bond | radicals formed | bond dissociation enthalpy (kJ/mol) |
| --- | --- | --- |
| C-N | amino radical, [NH2] + O=[C]C(Cl)Cl | 426.0 |
| C-C | N[C]=O + Cl[CH]Cl | 334.2 |
| C-Cl | NC(=O)[CH]Cl + chlorine atom, [Cl] | 297.4 |
| N-H | [NH]C(=O)C(Cl)Cl + hydrogen atom, [H] | 480.7 |
| C-H | NC(=O)[C](Cl)Cl + hydrogen atom, [H] | 374.7 |

## C#Cc1ccc(F)cn1

| bond | radicals formed | bond dissociation enthalpy (kJ/mol) |
| --- | --- | --- |
| C-C | [C]#C + Fc1cc[c]nc1 | 560.3 |
| C-F | C#Cc1cc[c]cn1 + fluorine atom, [F] | 525.6 |
| C-H | [C]#Cc1ccc(F)cn1 + hydrogen atom, [H] | 554.1 |
| C-H | C#Cc1[c]cc(F)cn1 + hydrogen atom, [H] | 476.2 |
| C-H | C#Cc1c[c]c(F)cn1 + hydrogen atom, [H] | 481.0 |
| C-H | C#Cc1ccc(F)[c]n1 + hydrogen atom, [H] | 452.7 |

## NC1CC(=O)N(N)C1

| bond | radicals formed | bond dissociation enthalpy (kJ/mol) |
| --- | --- | --- |
| C-N | amino radical, [NH2] + NN1C[CH]CC1=O | 355.2 |
| N-N | NC1C[N]C(=O)C1 + amino radical, [NH2] | 316.0 |
| N-H | [NH]C1CC(=O)N(N)C1 + hydrogen atom, [H] | 421.0 |
| C-H | N[C]1CC(=O)N(N)C1 + hydrogen atom, [H] | 382.5 |
| C-H | NC1[CH]C(=O)N(N)C1 + hydrogen atom, [H] | 399.2 |
| N-H | [NH]N1CC(N)CC1=O + hydrogen atom, [H] | 344.1 |
| C-H | NC1[CH]N(N)C(=O)C1 + hydrogen atom, [H] | 390.8 |